Conformers, computed (gas phase, atoms numbered as in the SMILES, hydrogens last, machine-learned potential, ±0.1 kcal/mol)

**OCC[C@@H]1CC[C@@H]1Cl**

| conformer | shape | energy above the lowest (kcal/mol) |
| --- | --- | --- |
| 1 | H9-O1-C2-C3 -49°; O1-C2-C3-C4 -53°; C2-C3-C4-C5 -178° | 0.00 |
| 2 | H9-O1-C2-C3 -179°; O1-C2-C3-C4 61°; C2-C3-C4-C5 174° | 0.39 |
| 3 | H9-O1-C2-C3 67°; O1-C2-C3-C4 60°; C2-C3-C4-C5 175° | 0.71 |
| 4 | H9-O1-C2-C3 64°; O1-C2-C3-C4 179°; C2-C3-C4-C5 175° | 1.16 |
| 5 | H9-O1-C2-C3 -179°; O1-C2-C3-C4 179°; C2-C3-C4-C5 -77° | 1.27 |

**OCC[C@@H]1CC[C@H]1Cl**

| conformer | shape | energy above the lowest (kcal/mol) |
| --- | --- | --- |
| 1 | H9-O1-C2-C3 77°; O1-C2-C3-C4 -71°; C2-C3-C4-C5 174° | 0.00 |
| 2 | H9-O1-C2-C3 -82°; O1-C2-C3-C4 57°; C2-C3-C4-C5 163° | 0.23 |
| 3 | H9-O1-C2-C3 -166°; O1-C2-C3-C4 65°; C2-C3-C4-C5 175° | 1.31 |
| 4 | H9-O1-C2-C3 178°; O1-C2-C3-C4 179°; C2-C3-C4-C5 173° | 1.55 |
| 5 | H9-O1-C2-C3 -63°; O1-C2-C3-C4 -180°; C2-C3-C4-C5 174° | 1.95 |

**C[Si](C)(C)c1cc(CN)cnc1O[C@@]12N[C@@H]1CCO2**

| conformer | shape | energy above the lowest (kcal/mol) |
| --- | --- | --- |
| 1 | C1-Si2-C5-C6 3°; C6-C7-C8-N9 50°; C7-C8-N9-H32 -177°; N11-C12-O13-C14 12°; C12-O13-C14-N15 -149° | 0.00 |
| 2 | C1-Si2-C5-C6 120°; C6-C7-C8-N9 53°; C7-C8-N9-H32 -178°; N11-C12-O13-C14 4°; C12-O13-C14-N15 -147° | 0.38 |
| 3 | C1-Si2-C5-C6 -2°; C6-C7-C8-N9 75°; C7-C8-N9-H32 56°; N11-C12-O13-C14 3°; C12-O13-C14-N15 -48°; hydrogen bond N15-H···N11 2.22 Å | 1.25 |
| 4 | C1-Si2-C5-C6 118°; C6-C7-C8-N9 -49°; C7-C8-N9-H32 -65°; N11-C12-O13-C14 -25°; C12-O13-C14-N15 74° | 1.77 |